Computed effects of one substituent (isolated molecules, 298.15 K, ±3 kJ/mol)

Bond dissociation enthalpy:

substituent	molecule	product	bond dissociation enthalpy (kJ/mol)
4-aminophenyl	Nc1ccc(NC(=S)NC2CCC2)cc1	Nc1ccc(N[C]=S)cc1 + [NH]C1CCC1	381
chloromethyl	S=C(NCCl)NC1CCC1	S=[C]NCCl + [NH]C1CCC1	387
H	NC(=S)NC1CCC1	N[C]=S + [NH]C1CCC1	381
oxiranyl	S=C(NC1CCC1)NC1CO1	S=[C]NC1CO1 + [NH]C1CCC1	387
tert-butyl	CC(C)(C)NC(=S)NC1CCC1	CC(C)(C)N[C]=S + [NH]C1CCC1	363
4-methoxyphenyl	COc1ccc(NC(=S)NC2CCC2)cc1	COc1ccc(N[C]=S)cc1 + [NH]C1CCC1	380
trimethylsilyl	C[Si](C)(C)NC(=S)NC1CCC1	C[Si](C)(C)N[C]=S + [NH]C1CCC1	382

substituent	molecule	product	bond dissociation enthalpy (kJ/mol)
aminomethyl	NCc1cccc(S(=O)(=O)NC[N+](=O)[O-])c1	[NH]S(=O)(=O)c1cccc(CN)c1 + [CH2][N+](=O)[O-]	385
bromo	O=[N+]([O-])CNS(=O)(=O)c1cccc(Br)c1	[CH2][N+](=O)[O-] + [NH]S(=O)(=O)c1cccc(Br)c1	379
trifluoromethyl	O=[N+]([O-])CNS(=O)(=O)c1cccc(C(F)(F)F)c1	[CH2][N+](=O)[O-] + [NH]S(=O)(=O)c1cccc(C(F)(F)F)c1	379
ethyl	CCc1cccc(S(=O)(=O)NC[N+](=O)[O-])c1	CCc1cccc(S([NH])(=O)=O)c1 + [CH2][N+](=O)[O-]	382
mercapto	O=[N+]([O-])CNS(=O)(=O)c1cccc(S)c1	[CH2][N+](=O)[O-] + [NH]S(=O)(=O)c1cccc(S)c1	389
carbamoyl	NC(=O)c1cccc(S(=O)(=O)NC[N+](=O)[O-])c1	[NH]S(=O)(=O)c1cccc(C(N)=O)c1 + [CH2][N+](=O)[O-]	385
nitro	O=[N+]([O-])CNS(=O)(=O)c1cccc([N+](=O)[O-])c1	[CH2][N+](=O)[O-] + [NH]S(=O)(=O)c1cccc([N+](=O)[O-])c1	379
tert-butyl	CC(C)(C)c1cccc(S(=O)(=O)NC[N+](=O)[O-])c1	CC(C)(C)c1cccc(S([NH])(=O)=O)c1 + [CH2][N+](=O)[O-]	384
vinyl	C=Cc1cccc(S(=O)(=O)NC[N+](=O)[O-])c1	C=Cc1cccc(S([NH])(=O)=O)c1 + [CH2][N+](=O)[O-]	390
methylsulfonyl	CS(=O)(=O)c1cccc(S(=O)(=O)NC[N+](=O)[O-])c1	CS(=O)(=O)c1cccc(S([NH])(=O)=O)c1 + [CH2][N+](=O)[O-]	381
methyl	Cc1cccc(S(=O)(=O)NC[N+](=O)[O-])c1	Cc1cccc(S([NH])(=O)=O)c1 + [CH2][N+](=O)[O-]	380
hydroxymethyl	O=[N+]([O-])CNS(=O)(=O)c1cccc(CO)c1	[CH2][N+](=O)[O-] + [NH]S(=O)(=O)c1cccc(CO)c1	386

Hydrolysis of the C(=O)-N bond with O:

substituent	molecule	product	reaction enthalpy (kJ/mol)
amino	CN(CN)C(=O)CCl	CNCN + O=C(O)CCl	35
dimethylamino	CN(C)CN(C)C(=O)CCl	CNCN(C)C + O=C(O)CCl	33
ethynyl	C#CCN(C)C(=O)CCl	C#CCNC + O=C(O)CCl	26
methyl	CCN(C)C(=O)CCl	CCNC + O=C(O)CCl	33
tert-butyl	CN(CC(C)(C)C)C(=O)CCl	CNCC(C)(C)C + O=C(O)CCl	33
acetoxy	CC(=O)OCN(C)C(=O)CCl	CNCOC(C)=O + O=C(O)CCl	21
cyclopropyl	CN(CC1CC1)C(=O)CCl	CNCC1CC1 + O=C(O)CCl	33
cyano	CN(CC#N)C(=O)CCl	CNCC#N + O=C(O)CCl	20
methylthio	CSCN(C)C(=O)CCl	CNCSC + O=C(O)CCl	33
formyl	CN(CC=O)C(=O)CCl	CNCC=O + O=C(O)CCl	31
aminomethyl	CN(CCN)C(=O)CCl	CNCCN + O=C(O)CCl	36
nitro	CN(C[N+](=O)[O-])C(=O)CCl	CNC[N+](=O)[O-] + O=C(O)CCl	14